Bonds broken and formed (calculated, gas phase, 298.15 K, bond dissociation enthalpies in kJ/mol, ±3 kJ/mol):

NC(=O)c1cccc(C(=O)Cc2ccccc2)c1 + water (O) -> benzyl alcohol (OCc1ccccc1) + NC(=O)c1cccc(C=O)c1
Broken: C-C in NC(=O)c1cccc(C(=O)Cc2ccccc2)c1 305.7, O-H in water (O) 496.4
Formed: C-O in benzyl alcohol (OCc1ccccc1) 340.2, C-H in NC(=O)c1cccc(C=O)c1 382.0
ΔH = 802.1 - 722.2 = 79.9 kJ/mol

N=C(Cc1ccc(F)cc1)c1ccc(Cl)cc1 + chlorine (ClCl) -> N=C(CCl)c1ccc(Cl)cc1 + Fc1ccc(Cl)cc1
Broken: C-C in N=C(Cc1ccc(F)cc1)c1ccc(Cl)cc1 399.7, Cl-Cl in chlorine (ClCl) 242.0
Formed: C-Cl in N=C(CCl)c1ccc(Cl)cc1 312.2, C-Cl in Fc1ccc(Cl)cc1 405.7
ΔH = 641.7 - 717.9 = -76.2 kJ/mol

N#CCC1C=CCC1 + chlorine (ClCl) -> N#CC(Cl)C1C=CCC1 + hydrogen chloride (Cl)
Broken: C-H in N#CCC1C=CCC1 389.6, Cl-Cl in chlorine (ClCl) 242.0
Formed: C-Cl in N#CC(Cl)C1C=CCC1 304.2, H-Cl in hydrogen chloride (Cl) 431.1
ΔH = 631.6 - 735.3 = -103.7 kJ/mol

CS(=O)(=O)CC(=O)NCCO + methane (C) -> CN(CCO)C(=O)CS(C)(=O)=O + hydrogen ([H][H])
Broken: N-H in CS(=O)(=O)CC(=O)NCCO 463.2, C-H in methane (C) 438.0
Formed: N-C in CN(CCO)C(=O)CS(C)(=O)=O 381.0, H-H in hydrogen ([H][H]) 435.4
ΔH = 901.2 - 816.4 = 84.8 kJ/mol